Bonds broken and formed (computed, isolated molecules, 298.15 K, bond dissociation enthalpies in kcal/mol, ±0.5 kcal/mol)

Nc1cc(C2CC2)n[nH]1 + F → NF + c1cc(C2CC2)n[nH]1: ΔH 55.7 kcal/mol
  broken: N-C in Nc1cc(C2CC2)n[nH]1 108.4, F-H in F 136.3
  formed: N-F in NF 69.7, C-H in c1cc(C2CC2)n[nH]1 119.3

O=C(O)C1CN(c2ccccc2)CCO1 + C → CO + O=CC1CN(c2ccccc2)CCO1: ΔH 32.3 kcal/mol
  broken: O-C in O=C(O)C1CN(c2ccccc2)CCO1 109.0, C-H in C 104.7
  formed: O-C in CO 91.8, C-H in O=CC1CN(c2ccccc2)CCO1 89.6

CCC1CCCC(N)N1 + F → CCF + NC1CCCCN1: ΔH 13.7 kcal/mol
  broken: C-C in CCC1CCCC(N)N1 82.3, F-H in F 136.3
  formed: C-F in CCF 113.1, C-H in NC1CCCCN1 91.8

C=CCC(=C=O)CCl + Br → O=C=C(CCl)CBr + C=C: ΔH 6.8 kcal/mol
  broken: C-C in C=CCC(=C=O)CCl 91.3, Br-H in Br 87.2
  formed: C-Br in O=C=C(CCl)CBr 61.2, C-H in C=C 110.5